# Electron affinities of radicals (calculated, gas phase, 298.15 K, ±3 kJ/mol)

{"radical": "COC(=O)[C](O)C=O", "anion": "COC(=O)[C-](O)C=O", "electron_affinity_kj_per_mol": 222}
{"radical": "COC(=O)C([O])C=O", "anion": "COC(=O)C([O-])C=O", "electron_affinity_kj_per_mol": 274}
{"radical": "[NH]S(=O)(=O)C(Cl)=CC1CCNC1NC(=O)c1cc[nH]n1", "anion": "[NH-]S(=O)(=O)C(Cl)=CC1CCNC1NC(=O)c1cc[nH]n1", "electron_affinity_kj_per_mol": 369}
{"radical": "NS(=O)(=O)C(Cl)=CC1CC[N]C1NC(=O)c1cc[nH]n1", "anion": "NS(=O)(=O)C(Cl)=CC1CC[N-]C1NC(=O)c1cc[nH]n1", "electron_affinity_kj_per_mol": 179}
{"radical": "NS(=O)(=O)C(Cl)=CC1CCNC1[N]C(=O)c1cc[nH]n1", "anion": "NS(=O)(=O)C(Cl)=CC1CCNC1[N-]C(=O)c1cc[nH]n1", "electron_affinity_kj_per_mol": 357}
{"radical": "NS(=O)(=O)C(Cl)=CC1CCNC1NC(=O)C1=N[N]C=C1", "anion": "NS(=O)(=O)C(Cl)=CC1CCNC1NC(=O)c1cc[n-]n1", "electron_affinity_kj_per_mol": 377}